**Calculated conformers (gas phase, atoms numbered as in the SMILES, hydrogens last, ±0.1 kcal/mol)**

CC(=O)NCC(=O)/C=C\c1ccc(Cl)cc1:

conformer: shape | relative energy (kcal/mol)
1: C1-C2-N4-C5 -178°; C2-N4-C5-C6 176°; N4-C5-C6-O7 0°; C5-C6-C8-C9 174°; C8-C9-C10-C11 5° | 0.00
2: C1-C2-N4-C5 -165°; C2-N4-C5-C6 76°; N4-C5-C6-O7 9°; C5-C6-C8-C9 52°; C8-C9-C10-C11 -150° | 0.30
3: C1-C2-N4-C5 -171°; C2-N4-C5-C6 132°; N4-C5-C6-O7 18°; C5-C6-C8-C9 55°; C8-C9-C10-C11 34° | 0.75

CC(=O)NCC(=O)/C=C/c1ccc(F)cc1:

1: C1-C2-N4-C5 177°; C2-N4-C5-C6 -174°; N4-C5-C6-O7 0°; C5-C6-C8-C9 -177°; C8-C9-C10-C11 4° | 0.00
2: C1-C2-N4-C5 179°; C2-N4-C5-C6 179°; N4-C5-C6-O7 0°; C5-C6-C8-C9 1°; C8-C9-C10-C11 -175° | 0.04
3: C1-C2-N4-C5 179°; C2-N4-C5-C6 -177°; N4-C5-C6-O7 -1°; C5-C6-C8-C9 -1°; C8-C9-C10-C11 -4° | 0.30